Heats of reaction (calculated, isolated molecules, 298.15 K, ±0.7 kcal/mol)

reaction,ΔH (kcal/mol),ΔG (kcal/mol),log10 K
O=C(Cc1cccs1)SCB(O)O + chlorine (ClCl) = O=C(SCB(O)O)C(Cl)c1cccs1 + hydrogen chloride (Cl),-24.3,-23.9,17.5
O=C(Cc1cccs1)SCB(O)O + nitric acid (O[N+](=O)[O-]) = O=C(Cc1ccc([N+](=O)[O-])s1)SCB(O)O + water (O),-25.1,-23.7,17.4
O=C(Cc1cccs1)SCB(O)O + chlorine (ClCl) = O=C(Cc1sccc1Cl)SCB(O)O + hydrogen chloride (Cl),-27.1,-26.5,19.4
O=C(Cc1cccs1)SCB(O)O + chlorine (ClCl) = O=C(Cc1cccs1)SC(Cl)B(O)O + hydrogen chloride (Cl),-25.2,-24.4,17.9
O=C(Cc1cccs1)SCB(O)O + methane (C) = CC(=O)SCB(O)O + 2-methylthiophene (Cc1cccs1),0.9,-2.7,2.0
O=C(Cc1cccs1)SCB(O)O + nitric acid (O[N+](=O)[O-]) = O=C(Cc1sccc1[N+](=O)[O-])SCB(O)O + water (O),-30.0,-27.9,20.4
O=C(Cc1cccs1)SCB(O)O + methane (C) = 2-ethylthiophene (CCc1cccs1) + O=CSCB(O)O,11.0,7.6,-5.5
O=C(Cc1cccs1)SCB(O)O + chlorine (ClCl) = O=C(Cc1cc(Cl)cs1)SCB(O)O + hydrogen chloride (Cl),-24.9,-24.8,18.2
O=C(O)CC(=O)SCCl + chlorine (ClCl) = O=C(O)C(Cl)C(=O)SCCl + hydrogen chloride (Cl),-22.2,-21.3,15.6
O=C(O)CC(=O)SCCl + methylamine (CN) = CNC(=O)CC(=O)SCCl + water (O),-10.4,-9.4,6.9
O=C(O)CC(=O)SCCl + methane (C) = acetic acid (CC(=O)O) + CC(=O)SCCl,-2.2,-5.3,3.9
O=C(O)CC(=O)SCCl + hydrogen peroxide (OO) = O=C(O)CC(=O)S(=O)CCl + water (O),-42.0,-40.4,29.6
O=C(O)CC(=O)SCCl + methanol (CO) = COC(=O)CC(=O)SCCl + water (O),-5.5,-4.2,3.1
O=C(O)CC(=O)SCCl + chlorine (ClCl) = O=C(O)CC(=O)SC(Cl)Cl + hydrogen chloride (Cl),-22.9,-22.1,16.2
O=C(O)CC(=O)SCCl + methane (C) = propionic acid (CCC(=O)O) + O=CSCCl,5.7,3.4,-2.5
O=C(O)CC(=O)SCCl = CC(=O)SCCl + carbon dioxide (O=C=O),-11.3,-22.4,16.4